# Geometry and vibrations (calculated, gas phase, Å, at the energy minimum)

## CS[C@H]1C[C@H](C(=O)Nc2ccn[nH]2)C[C@H]([C@@H](O)c2ncn[nH]2)C1, C14H20N6O2S

43
C14H20N6O2S
C -2.5936 -1.7909 3.3085
S -1.5481 -2.3973 1.9742
C -2.2725 -1.4875 0.5713
C -1.9816 0.0100 0.6130
C -0.4957 0.3056 0.4078
C -0.2867 1.8029 0.3739
O -0.8386 2.5216 -0.4446
N 0.5624 2.2956 1.3218
C 0.9006 3.6386 1.4736
C 1.7243 4.2381 2.4024
C 1.6773 5.6023 2.0545
N 0.8959 5.8279 1.0060
N 0.4310 4.6086 0.6662
C 0.0027 -0.3088 -0.9029
C -0.2667 -1.8098 -0.9444
C 0.1911 -2.4340 -2.2676
O -0.5063 -1.8745 -3.3552
C 1.6626 -2.2547 -2.4796
N 2.1887 -1.6239 -3.5097
C 3.5271 -1.6883 -3.2590
N 3.8545 -2.3137 -2.1476
N 2.6401 -2.6697 -1.6590
C -1.7500 -2.0963 -0.7272
H -3.6412 -1.9925 3.0936
H -2.4492 -0.7272 3.4819
H -2.3058 -2.3335 4.2055
H -3.3505 -1.6480 0.6311
H -2.3254 0.4434 1.5539
H -2.5416 0.4994 -0.1878
H 0.0644 -0.1273 1.2413
H 0.9859 1.6504 1.9636
H 2.2696 3.7651 3.1989
H 2.1830 6.4263 2.5269
H -0.2003 4.4622 -0.1031
H 1.0704 -0.1078 -1.0229
H -0.5141 0.1726 -1.7349
H 0.3038 -2.2980 -0.1437
H -0.0297 -3.5071 -2.2272
H 0.1528 -1.4957 -3.9512
H 4.2711 -1.2646 -3.9092
H 2.5767 -3.1826 -0.7988
H -2.3065 -1.6639 -1.5615
H -1.9315 -3.1729 -0.7322

Frequencies (harmonic, cm-1): 6, 28, 34, 39, 44, 54, 63, 90, 94, 127, 136, 161, 172, 212, 222, 228, 235, 263, 294, 318, 343, 354, 367, 392, 401, 446, 479, 496, 500, 556, 587, 607, 662, 674, 688, 696, 708, 721, 738, 746, 756, 764, 818, 831, 874, 883, 889, 906, 918, 924, 933, 961, 975, 978, 987, 990, 1016, 1049, 1053, 1057, 1068, 1111, 1111, 1118, 1120, 1138, 1154, 1162, 1187, 1207, 1232, 1252, 1258, 1272, 1277, 1299, 1306, 1311, 1316, 1322, 1342, 1347, 1349, 1357, 1360, 1376, 1397, 1403, 1415, 1432, 1441, 1452, 1474, 1487, 1490, 1493, 1506, 1508, 1521, 1559, 1594, 1648, 1735, 2991, 3001, 3032, 3034, 3036, 3038, 3044, 3054, 3084, 3089, 3095, 3131, 3146, 3254, 3271, 3278, 3644, 3657, 3673, 3730
Zero-point energy: 221.2 kcal/mol
Entropy at 298.15 K (vibrations below 60 cm^-1 counted as 60): 653.4 J/(mol K)
Rotational constants (GHz): 0.258, 0.147, 0.109

## CS[C@H]1C[C@H](C(=O)Nc2ccn[nH]2)C[C@@H]([C@@H](O)c2ncn[nH]2)C1, C14H20N6O2S

43
C14H20N6O2S
C -2.4565 -3.8139 -0.1618
S -0.7993 -3.7757 -0.8653
C -0.4070 -2.0190 -0.6655
C 1.0661 -1.8443 -1.0274
C 1.5180 -0.3820 -0.9157
C 1.5949 0.1575 0.5094
O 1.2357 1.2943 0.8073
N 2.1336 -0.6768 1.4300
C 2.3639 -0.3700 2.7715
C 2.8909 -1.1673 3.7640
C 2.8940 -0.3286 4.8956
N 2.4109 0.8776 4.6277
N 2.0928 0.8306 3.3190
C 0.6004 0.5049 -1.7490
C -0.8533 0.3478 -1.2991
C -1.7477 1.3521 -2.0062
O -3.1046 0.9972 -1.7895
C -1.5319 2.7505 -1.5038
N -2.2478 3.7849 -1.9126
C -1.7745 4.7998 -1.1427
N -0.8199 4.4602 -0.2966
N -0.6827 3.1372 -0.5389
C -1.2894 -1.1002 -1.5065
H -2.4504 -3.4158 0.8510
H -2.7558 -4.8584 -0.1282
H -3.1648 -3.2639 -0.7753
H -0.5478 -1.7754 0.3937
H 1.6803 -2.5199 -0.4280
H 1.2093 -2.1550 -2.0655
H 2.5387 -0.3076 -1.3042
H 2.4050 -1.5984 1.1383
H 3.2202 -2.1872 3.6797
H 3.2287 -0.5573 5.8922
H 1.6931 1.6167 2.8376
H 0.6773 0.1957 -2.7947
H 0.9372 1.5380 -1.6968
H -0.9262 0.5540 -0.2268
H -1.5325 1.3382 -3.0817
H -3.6293 1.7730 -2.0125
H -2.1384 5.8098 -1.2065
H 0.0000 2.5872 -0.0280
H -2.3346 -1.2106 -1.2275
H -1.1969 -1.3798 -2.5605

Frequencies (harmonic, cm-1): 20, 31, 36, 51, 58, 76, 92, 100, 112, 131, 151, 165, 177, 193, 219, 256, 272, 296, 309, 332, 335, 374, 387, 421, 426, 455, 468, 498, 518, 546, 580, 595, 624, 671, 673, 703, 714, 738, 753, 768, 780, 807, 831, 843, 881, 889, 891, 897, 906, 932, 936, 952, 976, 983, 989, 994, 1042, 1048, 1057, 1065, 1083, 1108, 1115, 1117, 1133, 1146, 1148, 1166, 1205, 1216, 1224, 1230, 1252, 1268, 1283, 1306, 1311, 1318, 1326, 1338, 1342, 1345, 1353, 1360, 1366, 1374, 1384, 1390, 1400, 1427, 1440, 1472, 1476, 1490, 1494, 1498, 1512, 1514, 1516, 1563, 1598, 1651, 1698, 2994, 3004, 3024, 3027, 3034, 3038, 3047, 3048, 3072, 3116, 3124, 3137, 3150, 3256, 3272, 3274, 3493, 3652, 3661, 3794
Zero-point energy: 221.9 kcal/mol
Entropy at 298.15 K (vibrations below 60 cm^-1 counted as 60): 639.2 J/(mol K)
Rotational constants (GHz): 0.244, 0.184, 0.118

## OCC=C=CS, C4H6OS

12
C4H6OS
O -1.4788 0.4592 -2.2225
C -0.7203 0.9368 -1.1218
C -0.8277 0.0193 0.0642
C 0.2044 -0.5883 0.5948
C 1.2488 -1.1687 1.1232
S 2.2389 -0.5296 2.4370
H -1.1469 -0.4121 -2.4483
H 0.3293 1.0738 -1.3885
H -1.1438 1.9106 -0.8816
H -1.8232 -0.1583 0.4575
H 1.5850 -2.1352 0.7716
H 1.5343 0.5926 2.6144

Frequencies (harmonic, cm-1): 65, 91, 167, 195, 258, 336, 445, 478, 535, 708, 738, 878, 930, 966, 1062, 1070, 1138, 1204, 1277, 1353, 1412, 1436, 1512, 2012, 2712, 3041, 3104, 3146, 3177, 3837
Zero-point energy: 56.2 kcal/mol
Entropy at 298.15 K (vibrations below 60 cm^-1 counted as 60): 361.6 J/(mol K)
Rotational constants (GHz): 12.850, 0.935, 0.918

## COC[SiH2]Cc1ccc(Cl)cc1, C9H13ClOSi

25
C9H13ClOSi
C -0.6082 1.4168 -3.0125
O -0.5535 0.1360 -2.4244
C -1.5555 -0.0245 -1.4310
Si -1.3509 -1.7337 -0.6756
C 0.4105 -1.9147 -0.0491
C 0.7547 -0.7959 0.8913
C 1.3171 0.3898 0.4136
C 1.5891 1.4524 1.2669
C 1.2918 1.3309 2.6173
Cl 1.6223 2.6516 3.6895
C 0.7314 0.1656 3.1204
C 0.4654 -0.8877 2.2535
H -0.4471 2.1968 -2.2618
H 0.1768 1.4678 -3.7621
H -1.5774 1.5859 -3.4907
H -2.5553 0.1001 -1.8668
H -1.4482 0.7432 -0.6528
H -1.6540 -2.7756 -1.6783
H -2.2994 -1.8534 0.4538
H 0.5180 -2.8829 0.4426
H 1.0758 -1.9073 -0.9136
H 1.5350 0.4823 -0.6424
H 2.0278 2.3656 0.8924
H 0.5076 0.0869 4.1740
H 0.0264 -1.7960 2.6457

Frequencies (harmonic, cm-1): 21, 45, 62, 76, 100, 135, 174, 233, 247, 267, 326, 366, 378, 394, 415, 499, 521, 606, 642, 659, 696, 708, 746, 789, 827, 840, 853, 857, 909, 958, 962, 971, 981, 1035, 1098, 1120, 1141, 1156, 1182, 1185, 1198, 1212, 1240, 1244, 1308, 1331, 1336, 1438, 1455, 1468, 1488, 1497, 1516, 1529, 1618, 1644, 2234, 2246, 2970, 2995, 3010, 3048, 3053, 3104, 3136, 3176, 3182, 3209, 3211
Zero-point energy: 123.3 kcal/mol
Entropy at 298.15 K (vibrations below 60 cm^-1 counted as 60): 485.7 J/(mol K)
Rotational constants (GHz): 1.195, 0.360, 0.302

## COC(=O)c1cncc(N(C)C)c1, C9H12N2O2

25
C9H12N2O2
C -3.3181 1.6661 -2.9723
O -2.4459 1.7416 -1.8400
C -1.7451 0.6227 -1.6085
O -1.8388 -0.3715 -2.2867
C -0.8472 0.7483 -0.4318
C -0.7452 1.9180 0.3137
N 0.0841 2.0219 1.3532
C 0.8202 0.9638 1.6828
C 0.7767 -0.2775 1.0159
N 1.5274 -1.3607 1.4427
C 1.6884 -2.4594 0.5117
C 2.6647 -1.0930 2.3007
C -0.0788 -0.3557 -0.0861
H -2.7454 1.4766 -3.8762
H -3.8104 2.6302 -3.0241
H -4.0438 0.8687 -2.8373
H -1.3328 2.7887 0.0649
H 1.4796 1.1084 2.5263
H 2.1797 -2.1551 -0.4202
H 2.2869 -3.2316 0.9864
H 0.7225 -2.8947 0.2645
H 3.3987 -0.4262 1.8333
H 2.3428 -0.6473 3.2394
H 3.1507 -2.0357 2.5348
H -0.1712 -1.2464 -0.6872

Frequencies (harmonic, cm-1): 42, 55, 109, 118, 134, 161, 174, 193, 208, 260, 284, 323, 347, 417, 445, 463, 524, 549, 573, 668, 712, 785, 786, 877, 896, 926, 952, 978, 1026, 1051, 1086, 1133, 1150, 1161, 1179, 1186, 1213, 1229, 1262, 1302, 1324, 1351, 1390, 1451, 1470, 1479, 1484, 1496, 1497, 1501, 1508, 1514, 1522, 1538, 1610, 1647, 1777, 2987, 2992, 3066, 3094, 3094, 3138, 3146, 3149, 3180, 3198, 3213, 3230
Zero-point energy: 128.6 kcal/mol
Entropy at 298.15 K (vibrations below 60 cm^-1 counted as 60): 471.3 J/(mol K)
Rotational constants (GHz): 1.815, 0.436, 0.355

## CO[C@]12CC[C@H](CO)[C@]1(F)C[C@H](C(=O)Nc1nnc(N)o1)[C@H](O)C2, C14H21FN4O5

45
C14H21FN4O5
C 2.3739 2.3157 1.4916
O 1.6785 1.0828 1.3544
C 0.2355 1.1822 1.2823
C -0.3138 1.9631 2.4682
C -0.0002 1.0518 3.6667
C -0.0439 -0.4006 3.1251
C 1.1339 -1.2641 3.5678
O 2.4079 -0.6819 3.3821
C -0.2454 -0.2377 1.6102
F -1.6468 -0.1988 1.4245
C 0.2863 -1.2637 0.6426
C -0.1315 -0.8715 -0.7779
C 0.4562 -1.8466 -1.7637
O 1.3622 -2.6054 -1.5099
N -0.0591 -1.8554 -3.0622
C -1.1979 -1.2838 -3.5605
N -2.0305 -0.4473 -3.0527
N -3.0229 -0.2512 -4.0449
C -2.6611 -0.9736 -5.0423
N -3.2151 -1.0660 -6.2885
O -1.5129 -1.6735 -4.8281
C 0.3018 0.5628 -1.1623
O 1.6989 0.6400 -1.3900
C -0.1810 1.5792 -0.1221
H 2.2821 2.7090 2.5038
H 2.0166 3.0544 0.7746
H 3.4196 2.1019 1.2879
H -1.3887 2.0684 2.3300
H 0.1065 2.9628 2.5595
H 0.9998 1.2583 4.0476
H -0.7029 1.2018 4.4832
H -0.9407 -0.9130 3.4776
H 1.0367 -1.4534 4.6373
H 1.0770 -2.2325 3.0595
H 2.3670 -0.1568 2.5741
H -0.1091 -2.2496 0.8889
H 1.3709 -1.3308 0.7168
H -1.2186 -0.8997 -0.8626
H 0.4151 -2.4992 -3.6756
H -3.1741 -1.9858 -6.6952
H -4.1356 -0.6599 -6.3240
H -0.1616 0.8099 -2.1142
H 2.1247 0.5612 -0.5303
H -1.2688 1.6353 -0.1614
H 0.2112 2.5617 -0.3878

Frequencies (harmonic, cm-1): 20, 38, 52, 78, 84, 92, 118, 135, 137, 159, 170, 181, 193, 223, 232, 245, 259, 273, 282, 308, 327, 345, 358, 360, 376, 396, 412, 445, 456, 462, 493, 508, 521, 545, 562, 571, 622, 630, 654, 654, 685, 691, 720, 738, 754, 758, 797, 838, 848, 861, 888, 896, 932, 947, 979, 981, 992, 1005, 1018, 1030, 1043, 1072, 1074, 1088, 1107, 1120, 1125, 1137, 1153, 1161, 1185, 1190, 1198, 1205, 1219, 1229, 1247, 1256, 1266, 1271, 1282, 1308, 1313, 1333, 1336, 1352, 1354, 1375, 1384, 1398, 1401, 1423, 1428, 1448, 1468, 1477, 1482, 1488, 1498, 1502, 1512, 1523, 1524, 1545, 1617, 1656, 1732, 1777, 3007, 3036, 3060, 3062, 3067, 3068, 3076, 3079, 3085, 3110, 3114, 3116, 3117, 3121, 3129, 3143, 3573, 3612, 3681, 3730, 3782
Zero-point energy: 232.1 kcal/mol
Entropy at 298.15 K (vibrations below 60 cm^-1 counted as 60): 640.5 J/(mol K)
Rotational constants (GHz): 0.541, 0.129, 0.125